# Reaction thermochemistry, calculated (gas phase, 298.15 K, ±3 kJ/mol)

| reaction | type | reaction enthalpy (kJ/mol) | ΔG (kJ/mol) | log10 K |
| --- | --- | --- | --- | --- |
| CC(O)CC=NCS(C)(=O)=O → CC(=O)CC=NCS(C)(=O)=O + [H][H] | reverse of the hydrogenation of the C=O bond | 68.9 | 29.3 | -5.1 |
| CC(O)(C#N)CC=NCS(C)(=O)=O → CC(=O)CC=NCS(C)(=O)=O + C#N | reverse of the addition of hydrogen cyanide to the carbonyl group | 46.4 | -4.7 | 0.8 |
| C=NCS(C)(=O)=O + CCC(C)=O → CC(=O)CC=NCS(C)(=O)=O + C | reverse of the exchange of groups with methane | -33.2 | -20.1 | 3.5 |
| COC(C)(O)CC=NCS(C)(=O)=O → CC(=O)CC=NCS(C)(=O)=O + CO | reverse of the addition of methanol to the carbonyl group | 39.6 | -21.3 | 3.7 |
| CC=O + CCC=NCS(C)(=O)=O → CC(=O)CC=NCS(C)(=O)=O + C | reverse of the exchange of groups with methane | -35.0 | -24.6 | 4.3 |
| CC(CC=NCS(C)(=O)=O)=NO + O → CC(=O)CC=NCS(C)(=O)=O + NO | reverse of the oxime formation | 47.7 | 42.3 | -7.4 |
| CC(=O)C(Cl)C=NCS(C)(=O)=O + Cl → CC(=O)CC=NCS(C)(=O)=O + ClCl | reverse of the chlorination of a saturated carbon | 104.0 | 103.4 | -18.1 |
| CC(=O)CCNCS(C)(=O)=O → CC(=O)CC=NCS(C)(=O)=O + [H][H] | reverse of the hydrogenation of the C=N bond | 97.6 | 61.2 | -10.7 |
| O=[N+]([O-])C=Cc1ccc(F)c([N+](=O)[O-])c1 + O → O=[N+]([O-])C=Cc1ccc(F)cc1 + O[N+](=O)[O-] | reverse of the nitration of the aromatic ring with nitric acid | 89.7 | 83.9 | -14.7 |
| O=[N+]([O-])CCc1ccc(F)cc1 → O=[N+]([O-])C=Cc1ccc(F)cc1 + [H][H] | reverse of the hydrogenation of the C=C bond | 117.3 | 80.4 | -14.1 |
| O=[N+]([O-])CC(Cl)c1ccc(F)cc1 → O=[N+]([O-])C=Cc1ccc(F)cc1 + Cl | reverse of the addition of hydrogen chloride to the C=C bond | 46.7 | 1.2 | -0.2 |
| O=[N+]([O-])C=Cc1ccc(F)cc1[N+](=O)[O-] + O → O=[N+]([O-])C=Cc1ccc(F)cc1 + O[N+](=O)[O-] | reverse of the nitration of the aromatic ring with nitric acid | 98.4 | 91.4 | -16.0 |
| C=C[N+](=O)[O-] + Cc1ccc(F)cc1 → O=[N+]([O-])C=Cc1ccc(F)cc1 + C | reverse of the exchange of groups with methane | -30.8 | -19.6 | 3.4 |
| O=[N+]([O-])C=Cc1ccc(F)cc1Cl + Cl → O=[N+]([O-])C=Cc1ccc(F)cc1 + ClCl | reverse of the chlorination of the aromatic ring | 113.6 | 111.1 | -19.5 |
| NC=Cc1ccc(F)cc1 + 2 O → O=[N+]([O-])C=Cc1ccc(F)cc1 + 3 [H][H] | reverse of the reduction of the nitro group with hydrogen | 458.4 | 443.5 | -77.7 |
| O=[N+]([O-])C(Br)C(Br)c1ccc(F)cc1 → O=[N+]([O-])C=Cc1ccc(F)cc1 + BrBr | reverse of the addition of bromine to the C=C bond | 81.3 | 31.9 | -5.6 |
| C=CCC(=C=O)CCl + Cl → C=CCC(C)=C=O + ClCl | reverse of the chlorination of a saturated carbon | 120.6 | 117.6 | -20.6 |
| CC(=C=O)CCCO → C=CCC(C)=C=O + O | reverse of the addition of water to the C=C bond | 33.6 | -12.8 | 2.2 |
| C=CCC=C=O + CC → C=CCC(C)=C=O + C | reverse of the exchange of groups with methane | -14.7 | -13.0 | 2.3 |
| CC(=C=O)CC(C)Cl → C=CCC(C)=C=O + Cl | reverse of the addition of hydrogen chloride to the C=C bond | 73.9 | 28.2 | -4.9 |
| CC(=C=O)CC1CC=CCC1 → C=CCC(C)=C=O + C=CC=C | reverse of the Diels-Alder reaction with 1,3-butadiene | 167.7 | 104.6 | -18.3 |
| CC(=C=O)CCCCl → C=CCC(C)=C=O + Cl | reverse of the addition of hydrogen chloride to the C=C bond | 63.6 | 16.9 | -3.0 |
| CCCC(C)=C=O → C=CCC(C)=C=O + [H][H] | reverse of the hydrogenation of the C=C bond | 126.4 | 89.2 | -15.6 |
| C=CCC + CC=C=O → C=CCC(C)=C=O + C | reverse of the exchange of groups with methane | -15.0 | -7.5 | 1.3 |